# Bonds broken and formed, calculated (gas phase, 298.15 K, bond dissociation enthalpies in kcal/mol, ±0.5 kcal/mol)

O=C(O)CC(O)c1ccco1 + F -> O=C(O)CC(O)F + c1ccoc1: ΔH 6.3 kcal/mol
  broken: C-C in O=C(O)CC(O)c1ccco1 107.2, F-H in F 136.3
  formed: C-F in O=C(O)CC(O)F 117.3, C-H in c1ccoc1 119.9